Calculated bond lengths and angles (gas phase, atoms numbered as in the SMILES, hydrogens last)

CCCCCc1ccc(C(F)(F)F)cc1

| bond | length (Å) |
| --- | --- |
| C1-C2 | 1.521 |
| C2-C3 | 1.522 |
| C3-C4 | 1.521 |
| C4-C5 | 1.531 |
| C5-C6 | 1.504 |
| C6:C7 | 1.397 |
| C7:C8 | 1.386 |
| C8:C9 | 1.393 |
| C9-C10 | 1.498 |
| C10-F11 | 1.339 |
| C10-F12 | 1.337 |
| C10-F13 | 1.342 |
| C9:C14 | 1.388 |
| C14:C15 | 1.391 |
| C15:C6 | 1.393 |

| angle | value (degrees) |
| --- | --- |
| C1-C2-C3 | 112.5 |
| C2-C3-C4 | 112.8 |
| C3-C4-C5 | 113.4 |
| C4-C5-C6 | 112.8 |
| C5-C6-C7 | 120.2 |
| C5-C6-C15 | 121.3 |
| C7-C6-C15 | 118.4 |
| C6-C7-C8 | 121.0 |
| C7-C8-C9 | 119.7 |
| C8-C9-C10 | 119.2 |
| C8-C9-C14 | 120.2 |
| C10-C9-C14 | 120.5 |
| C9-C10-F11 | 111.8 |
| C9-C10-F12 | 112.3 |

CCCCCc1ccc(OC)cc1

| bond | length (Å) |
| --- | --- |
| C1-C2 | 1.522 |
| C2-C3 | 1.522 |
| C3-C4 | 1.521 |
| C4-C5 | 1.531 |
| C5-C6 | 1.505 |
| C6:C7 | 1.400 |
| C7:C8 | 1.383 |
| C8:C9 | 1.397 |
| C9-O10 | 1.361 |
| O10-C11 | 1.413 |
| C9:C12 | 1.390 |
| C12:C13 | 1.397 |
| C13:C6 | 1.388 |

| angle | value (degrees) |
| --- | --- |
| C1-C2-C3 | 112.4 |
| C2-C3-C4 | 113.0 |
| C3-C4-C5 | 113.2 |
| C4-C5-C6 | 113.0 |
| C5-C6-C7 | 120.5 |
| C5-C6-C13 | 121.8 |
| C7-C6-C13 | 117.7 |
| C6-C7-C8 | 121.5 |
| C7-C8-C9 | 120.0 |
| C8-C9-O10 | 115.8 |
| C8-C9-C12 | 119.6 |
| O10-C9-C12 | 124.6 |
| C9-O10-C11 | 116.7 |
| C9-C12-C13 | 119.4 |

CCCCP(C)C

| bond | length (Å) |
| --- | --- |
| C1-C2 | 1.522 |
| C2-C3 | 1.523 |
| C3-C4 | 1.525 |
| C4-P5 | 1.843 |
| P5-C6 | 1.837 |
| P5-C7 | 1.838 |

| angle | value (degrees) |
| --- | --- |
| C1-C2-C3 | 112.5 |
| C2-C3-C4 | 112.8 |
| C3-C4-P5 | 113.1 |
| C4-P5-C6 | 98.8 |
| C4-P5-C7 | 99.5 |
| C6-P5-C7 | 98.6 |